## Reaction enthalpies from bond strengths, computed (gas phase, 298.15 K, bond dissociation enthalpies in kcal/mol, ±0.5 kcal/mol)

CC(=O)CC(N)(O)CN(C)C + hydrogen bromide, Br → CN(C)CBr + CC(=O)CC(N)O
Broken: C-C in CC(=O)CC(N)(O)CN(C)C 77.9, Br-H in hydrogen bromide, Br 87.2
Formed: C-Br in CN(C)CBr 69.2, C-H in CC(=O)CC(N)O 93.9
ΔH = 165.1 - 163.1 = 2.0 kcal/mol

CC(=O)CCC(N)(O)[N+](=O)[O-] + hydrogen bromide, Br → CC(=O)CCBr + NC(O)[N+](=O)[O-]
Broken: C-C in CC(=O)CCC(N)(O)[N+](=O)[O-] 73.4, Br-H in hydrogen bromide, Br 87.2
Formed: C-Br in CC(=O)CCBr 70.7, C-H in NC(O)[N+](=O)[O-] 77.4
ΔH = 160.6 - 148.1 = 12.5 kcal/mol